# Computed bond dissociation enthalpy by substituent (gas phase, 298.15 K, ±2 kJ/mol)

{"substituent": "tert-butyl", "molecule": "Cc1ccc(C(O)(C#N)CC(C)(C)C)cc1", "product": "Cc1ccc([C](C#N)CC(C)(C)C)cc1 + [OH]", "bond_dissociation_enthalpy_kj_per_mol": 302}
{"substituent": "H", "molecule": "Cc1ccc(C(C)(O)C#N)cc1", "product": "C[C](C#N)c1ccc(C)cc1 + [OH]", "bond_dissociation_enthalpy_kj_per_mol": 315}
{"substituent": "cyclobutyl", "molecule": "Cc1ccc(C(O)(C#N)CC2CCC2)cc1", "product": "Cc1ccc([C](C#N)CC2CCC2)cc1 + [OH]", "bond_dissociation_enthalpy_kj_per_mol": 317}
{"substituent": "nitro", "molecule": "Cc1ccc(C(O)(C#N)C[N+](=O)[O-])cc1", "product": "Cc1ccc([C](C#N)C[N+](=O)[O-])cc1 + [OH]", "bond_dissociation_enthalpy_kj_per_mol": 319}
{"substituent": "mercapto", "molecule": "Cc1ccc(C(O)(C#N)CS)cc1", "product": "Cc1ccc([C](C#N)CS)cc1 + [OH]", "bond_dissociation_enthalpy_kj_per_mol": 324}
{"substituent": "acetoxy", "molecule": "CC(=O)OCC(O)(C#N)c1ccc(C)cc1", "product": "CC(=O)OC[C](C#N)c1ccc(C)cc1 + [OH]", "bond_dissociation_enthalpy_kj_per_mol": 324}

{"substituent": "isopropyl", "molecule": "CC(C)COC(=O)c1cccc(C=O)c1", "product": "CC(C)COC(=O)c1[c]c(C=O)ccc1 + [H]", "bond_dissociation_enthalpy_kj_per_mol": 478}
{"substituent": "methyl", "molecule": "CCOC(=O)c1cccc(C=O)c1", "product": "CCOC(=O)c1[c]c(C=O)ccc1 + [H]", "bond_dissociation_enthalpy_kj_per_mol": 479}
{"substituent": "cyclopropyl", "molecule": "O=Cc1cccc(C(=O)OCC2CC2)c1", "product": "O=Cc1[c]c(C(=O)OCC2CC2)ccc1 + [H]", "bond_dissociation_enthalpy_kj_per_mol": 479}
{"substituent": "H", "molecule": "COC(=O)c1cccc(C=O)c1", "product": "COC(=O)c1[c]c(C=O)ccc1 + [H]", "bond_dissociation_enthalpy_kj_per_mol": 479}
{"substituent": "amino", "molecule": "NCOC(=O)c1cccc(C=O)c1", "product": "NCOC(=O)c1[c]c(C=O)ccc1 + [H]", "bond_dissociation_enthalpy_kj_per_mol": 479}
{"substituent": "nitro", "molecule": "O=Cc1cccc(C(=O)OC[N+](=O)[O-])c1", "product": "O=Cc1[c]c(C(=O)OC[N+](=O)[O-])ccc1 + [H]", "bond_dissociation_enthalpy_kj_per_mol": 479}
{"substituent": "hydroxy", "molecule": "O=Cc1cccc(C(=O)OCO)c1", "product": "O=Cc1[c]c(C(=O)OCO)ccc1 + [H]", "bond_dissociation_enthalpy_kj_per_mol": 480}
{"substituent": "ethynyl", "molecule": "C#CCOC(=O)c1cccc(C=O)c1", "product": "C#CCOC(=O)c1[c]c(C=O)ccc1 + [H]", "bond_dissociation_enthalpy_kj_per_mol": 480}
{"substituent": "carbamoyl", "molecule": "NC(=O)COC(=O)c1cccc(C=O)c1", "product": "NC(=O)COC(=O)c1[c]c(C=O)ccc1 + [H]", "bond_dissociation_enthalpy_kj_per_mol": 481}
{"substituent": "methylthio", "molecule": "CSCOC(=O)c1cccc(C=O)c1", "product": "CSCOC(=O)c1[c]c(C=O)ccc1 + [H]", "bond_dissociation_enthalpy_kj_per_mol": 481}
{"substituent": "carboxy", "molecule": "O=Cc1cccc(C(=O)OCC(=O)O)c1", "product": "O=Cc1[c]c(C(=O)OCC(=O)O)ccc1 + [H]", "bond_dissociation_enthalpy_kj_per_mol": 484}
{"substituent": "bromo", "molecule": "O=Cc1cccc(C(=O)OCBr)c1", "product": "O=Cc1[c]c(C(=O)OCBr)ccc1 + [H]", "bond_dissociation_enthalpy_kj_per_mol": 486}

{"substituent": "H", "molecule": "N#CCCCN", "product": "N#CCCC[NH] + [H]", "bond_dissociation_enthalpy_kj_per_mol": 416}
{"substituent": "methyl", "molecule": "CC(N)CCC#N", "product": "CC([NH])CCC#N + [H]", "bond_dissociation_enthalpy_kj_per_mol": 423}
{"substituent": "carbamoyl", "molecule": "N#CCCC(N)C(N)=O", "product": "N#CCCC([NH])C(N)=O + [H]", "bond_dissociation_enthalpy_kj_per_mol": 423}
{"substituent": "4-fluorophenyl", "molecule": "N#CCCC(N)c1ccc(F)cc1", "product": "N#CCCC([NH])c1ccc(F)cc1 + [H]", "bond_dissociation_enthalpy_kj_per_mol": 423}
{"substituent": "hydroxy", "molecule": "N#CCCC(N)O", "product": "N#CCCC([NH])O + [H]", "bond_dissociation_enthalpy_kj_per_mol": 428}
{"substituent": "cyano", "molecule": "N#CCCC(N)C#N", "product": "N#CCCC([NH])C#N + [H]", "bond_dissociation_enthalpy_kj_per_mol": 432}